**Geometry, computed (isolated molecules, Å, at the energy minimum)**

23
C5H14N2OSi
H -1.47 0.71 1.88
H 2.54 0.12 0.59
O -1.71 0.20 -2.05
H 1.44 1.58 -1.92
C -0.29 -0.88 -0.72
H 1.36 -2.10 -0.15
Si 0.20 0.78 0.07
C 1.67 0.45 1.17
H -2.33 -0.06 -2.73
C 0.27 -2.18 -0.21
H -1.23 -2.59 1.11
H -1.00 2.38 1.53
H 1.96 1.36 1.70
H -2.12 1.53 0.45
H 1.44 -0.33 1.90
H -0.16 2.32 -1.84
H 0.21 -3.20 1.57
N -0.23 -2.39 1.15
C 0.70 2.01 -1.24
C -1.24 1.41 1.08
N -1.16 -1.03 -1.65
H 1.14 2.89 -0.78
H 0.02 -2.97 -0.91
SMILES: C[Si](C)(C)/C(CN)=N\O

25
C6H12F3NO2Si
H -3.06 1.33 0.28
C -1.34 -0.56 -1.75
F 3.79 -0.86 0.11
O 1.73 -0.42 -0.60
Si -1.22 -0.30 0.09
H -0.42 -0.99 -2.15
H -3.62 -0.31 0.60
H 1.90 1.65 -0.57
F 3.54 0.18 -1.75
H -0.66 -1.73 2.04
N -0.26 2.05 1.04
O 0.81 2.94 1.26
H 2.21 0.85 0.97
C -2.80 0.39 0.77
C 0.14 0.99 0.44
H -2.16 -1.25 -1.97
H 0.16 -2.30 0.58
C 1.58 0.84 0.08
C 2.98 -0.73 -0.95
H -1.56 -2.63 0.82
H -1.54 0.37 -2.27
C -0.77 -1.89 0.96
F 2.95 -1.89 -1.59
H -2.73 0.58 1.84
H 0.37 3.68 1.70
SMILES: C[Si](C)(C)/C(COC(F)(F)F)=N/O

27
C6H15NO3SSi
C -1.93 2.56 -0.94
H 1.94 -1.58 -1.54
H -2.91 2.57 -1.40
C 0.96 -1.92 -1.19
H 1.02 -3.01 -1.11
H 1.67 -1.28 2.69
S -0.98 1.42 -1.90
H 2.00 -2.74 1.74
H 1.24 0.83 -1.76
H -1.13 -2.87 1.18
N 0.37 1.54 1.24
C -1.13 -1.78 1.06
H 0.19 1.64 3.09
H -1.47 3.54 -0.99
O -0.76 1.99 -3.19
H 0.95 2.40 -0.98
H -1.89 -1.52 0.32
H 0.21 -1.67 -1.93
H -1.39 -1.33 2.01
O -1.59 0.13 -1.78
O 0.24 0.90 2.48
C 1.89 -1.65 1.69
H 2.85 -1.24 1.38
C 0.50 0.70 0.28
H -1.98 2.21 0.09
Si 0.54 -1.21 0.48
C 0.60 1.37 -1.06
SMILES: C[Si](C)(C)/C(CS(C)(=O)=O)=N\O